# Calculated reaction enthalpies from bond strengths (isolated molecules, 298.15 K, bond dissociation enthalpies in kJ/mol, from a machine-learned potential, ±2 kJ/mol)

O=CCOC(=O)CO + chloromethane, CCl → CCOC(=O)CO + O=CCl; broken C-C in O=CCOC(=O)CO 339.4, C-Cl in chloromethane, CCl 349.7; formed C-C in CCOC(=O)CO 380.8, C-Cl in O=CCl 347.1; ΔH 689.1 - 727.9 = -38.8 kJ/mol

O=CCOC(=O)C[N+](=O)[O-] + chlorine, ClCl → O=CC(Cl)OC(=O)C[N+](=O)[O-] + hydrogen chloride, Cl; broken C-H in O=CCOC(=O)C[N+](=O)[O-] 379.5, Cl-Cl in chlorine, ClCl 242.0; formed C-Cl in O=CC(Cl)OC(=O)C[N+](=O)[O-] 296.1, H-Cl in hydrogen chloride, Cl 431.1; ΔH 621.5 - 727.2 = -105.7 kJ/mol

[N-]=[N+]=CCC(=O)OCc1ccccc1 + hydrogen peroxide, OO → OOCc1ccccc1 + [N-]=[N+]=CCC(=O)O; broken O-C in [N-]=[N+]=CCC(=O)OCc1ccccc1 416.5, O-O in hydrogen peroxide, OO 209.5; formed O-O in OOCc1ccccc1 187.0, C-O in [N-]=[N+]=CCC(=O)O 454.2; ΔH 626.0 - 641.2 = -15.2 kJ/mol